**Calculated conformers (gas phase, atoms numbered as in the SMILES, hydrogens last, ±0.4 kJ/mol)**

O=CCC(=O)C(=O)CCO:

conformer: shape, relative energy (kJ/mol)
1: O1-C2-C3-C4 -3°; C2-C3-C4-O5 116°; C3-C4-C6-O7 -24°; C4-C6-C8-C9 -65°; C6-C8-C9-O10 -63°; hydrogen bond O10-H···O1 2.06 Å, 0.0
2: O1-C2-C3-C4 -2°; C2-C3-C4-O5 114°; C3-C4-C6-O7 -22°; C4-C6-C8-C9 -176°; C6-C8-C9-O10 -64°; hydrogen bond O10-H···O7 2.21 Å, 1.1
3: O1-C2-C3-C4 3°; C2-C3-C4-O5 -118°; C3-C4-C6-O7 22°; C4-C6-C8-C9 97°; C6-C8-C9-O10 -68°; hydrogen bond O10-H···O1 2.00 Å, 2.3
4: O1-C2-C3-C4 8°; C2-C3-C4-O5 -113°; C3-C4-C6-O7 16°; C4-C6-C8-C9 -93°; C6-C8-C9-O10 52°; hydrogen bond O10-H···O5 2.27 Å, 7.5
5: O1-C2-C3-C4 -4°; C2-C3-C4-O5 113°; C3-C4-C6-O7 -21°; C4-C6-C8-C9 -43°; C6-C8-C9-O10 96°; hydrogen bond O10-H···O5 1.98 Å, 9.8

18
O=CCC(=O)C(=O)CCO conformer 1, 0.0 kJ/mol
O -1.8296 -0.9639 0.2717
C -2.2683 0.0486 0.7659
C -1.5859 1.3854 0.6652
C -0.2740 1.2644 -0.0702
O -0.0513 1.8010 -1.1291
C 0.8033 0.4296 0.6357
O 0.7245 0.3118 1.8386
C 1.8725 -0.1708 -0.2218
C 1.2934 -1.2199 -1.1776
O 0.7308 -2.3165 -0.4929
H -3.2200 0.0323 1.3177
H -2.2387 2.0851 0.1431
H -1.4200 1.7530 1.6797
H 2.6133 -0.6261 0.4310
H 2.3295 0.6229 -0.8161
H 2.1054 -1.6128 -1.7855
H 0.5687 -0.7543 -1.8489
H -0.1535 -2.0699 -0.2066

18
O=CCC(=O)C(=O)CCO conformer 2, 1.1 kJ/mol
O -0.5524 -0.8627 2.4136
C -0.2411 0.2402 2.7921
C -0.3416 1.4658 1.9202
C -0.8256 1.0814 0.5457
O -1.8875 1.4255 0.0864
C 0.1290 0.2118 -0.2777
O 1.3100 0.2262 0.0022
C -0.4620 -0.5754 -1.4066
C 0.5660 -1.4652 -2.0803
O 1.5905 -0.7172 -2.7050
H 0.1320 0.4046 3.8151
H 0.6472 1.9252 1.8647
H -1.0344 2.1781 2.3673
H -1.2973 -1.1561 -1.0071
H -0.8955 0.1312 -2.1176
H 0.0856 -2.0458 -2.8644
H 0.9838 -2.1635 -1.3506
H 2.0935 -0.3041 -1.9982

18
O=CCC(=O)C(=O)CCO conformer 3, 2.3 kJ/mol
O 0.4170 0.6254 -1.9770
C 0.3883 1.7721 -1.5949
C -0.2335 2.2110 -0.2984
C -0.7421 1.0380 0.5047
O -1.9035 0.8821 0.7913
C 0.3323 0.0599 0.9944
O 1.4700 0.4709 1.0833
C -0.0768 -1.3457 1.3119
C 0.2253 -2.2531 0.1122
O -0.5898 -1.9706 -1.0024
H 0.8257 2.5719 -2.2112
H -1.0574 2.8932 -0.5093
H 0.5279 2.7526 0.2667
H 0.5088 -1.6802 2.1678
H -1.1395 -1.3889 1.5390
H 0.0176 -3.2820 0.3972
H 1.2868 -2.1781 -0.1382
H -0.2573 -1.1784 -1.4370

18
O=CCC(=O)C(=O)CCO conformer 4, 7.5 kJ/mol
O -2.2444 -0.1852 1.9807
C -1.3135 0.1444 2.6734
C 0.1251 -0.0367 2.2572
C 0.1957 -0.4971 0.8259
O 0.5846 -1.5925 0.4928
C -0.2500 0.5279 -0.2253
O -0.3458 1.6885 0.1024
C -0.4815 0.0265 -1.6229
C 0.7888 0.1915 -2.4565
O 1.9253 -0.3700 -1.8287
H -1.4747 0.5897 3.6680
H 0.6423 0.9164 2.3778
H 0.5959 -0.7776 2.9033
H -0.7759 -1.0217 -1.5946
H -1.2838 0.6156 -2.0641
H 0.6257 -0.2454 -3.4447
H 1.0062 1.2503 -2.5824
H 1.6801 -1.2246 -1.4623

O=CCC(=O)C(=O)CF:

1: O1-C2-C3-C4 -2°; C2-C3-C4-O5 112°; C3-C4-C6-O7 -23°; C4-C6-C8-F9 177°, 0.0
2: O1-C2-C3-C4 127°; C2-C3-C4-O5 -6°; C3-C4-C6-O7 -4°; C4-C6-C8-F9 -180°, 6.5
3: O1-C2-C3-C4 -7°; C2-C3-C4-O5 -131°; C3-C4-C6-O7 49°; C4-C6-C8-F9 23°, 7.9

14
O=CCC(=O)C(=O)CF conformer 1, 0.0 kJ/mol
O 1.9175 0.9906 0.2489
C 1.9472 -0.0037 0.9321
C 0.9655 -1.1371 0.7670
C -0.0306 -0.7863 -0.3053
O -0.0971 -1.3380 -1.3782
C -1.0014 0.3453 0.0346
O -1.2326 0.6246 1.1834
C -1.6318 1.0258 -1.1535
F -2.5232 1.9751 -0.7414
H 2.7099 -0.1334 1.7153
H 0.4602 -1.2944 1.7219
H 1.4974 -2.0482 0.4949
H -2.1377 0.2862 -1.7737
H -0.8434 1.4935 -1.7461

14
O=CCC(=O)C(=O)CF conformer 2, 6.5 kJ/mol
O 2.0236 0.5549 2.9431
C 1.7490 0.8227 1.8012
C 1.2437 -0.2000 0.8163
C -0.0404 0.2407 0.1685
O -0.6545 1.2357 0.4827
C -0.5849 -0.6507 -0.9522
O 0.0305 -1.6148 -1.3277
C -1.9152 -0.2177 -1.5226
F -2.3066 -1.0825 -2.5041
H 1.8672 1.8466 1.4131
H 1.0927 -1.1595 1.3118
H 1.9862 -0.3671 0.0312
H -2.6635 -0.1976 -0.7294
H -1.8279 0.7892 -1.9318

14
O=CCC(=O)C(=O)CF conformer 3, 7.9 kJ/mol
O -1.7771 -0.4434 0.6517
C -1.8578 0.7198 0.3380
C -0.6704 1.5323 -0.1082
C 0.6120 0.7566 0.0524
O 1.6003 1.1848 0.5953
C 0.6522 -0.6068 -0.6321
O 0.3014 -0.6917 -1.7851
C 1.2417 -1.7804 0.1131
F 1.2050 -1.5771 1.4702
H -2.8251 1.2461 0.3603
H -0.8119 1.7737 -1.1658
H -0.6111 2.4682 0.4456
H 0.6627 -2.6669 -0.1371
H 2.2781 -1.9152 -0.1983

O=CCC(=O)C(=O)CO:

1: O1-C2-C3-C4 3°; C2-C3-C4-O5 -113°; C3-C4-C6-O7 20°; C4-C6-C8-O9 -178°; C6-C8-O9-H15 -5°; hydrogen bond O9-H···O7 2.08 Å, 0.0
2: O1-C2-C3-C4 -125°; C2-C3-C4-O5 2°; C3-C4-C6-O7 4°; C4-C6-C8-O9 -179°; C6-C8-O9-H15 -2°; hydrogen bond O9-H···O7 2.08 Å, 6.3
3: O1-C2-C3-C4 5°; C2-C3-C4-O5 -106°; C3-C4-C6-O7 6°; C4-C6-C8-O9 -55°; C6-C8-O9-H15 66°; hydrogen bond O9-H···O5 2.13 Å, 9.6

15
O=CCC(=O)C(=O)CO conformer 1, 0.0 kJ/mol
O 0.0076 -0.5863 -2.1991
C 0.7201 -1.4123 -1.6840
C 1.3861 -1.1984 -0.3475
C 0.9632 0.1269 0.2293
O 1.7077 1.0635 0.3902
C -0.5059 0.2419 0.6275
O -1.1624 -0.7567 0.8259
C -1.0811 1.6199 0.7788
O -2.4145 1.5692 1.1954
H 0.9269 -2.3736 -2.1793
H 2.4687 -1.2159 -0.4706
H 1.0947 -2.0157 0.3151
H -0.4680 2.1759 1.4917
H -0.9804 2.1242 -0.1881
H -2.6628 0.6374 1.2147

15
O=CCC(=O)C(=O)CO conformer 2, 6.3 kJ/mol
O 2.1692 -1.3890 2.8244
C 1.5941 -1.5972 1.7864
C 1.4100 -0.5427 0.7254
C -0.0404 -0.3716 0.3607
O -0.9486 -0.9735 0.8853
C -0.3520 0.6427 -0.7415
O 0.5437 1.2134 -1.3223
C -1.7987 0.8951 -1.0615
O -1.9327 1.8295 -2.0913
H 1.1754 -2.5893 1.5570
H 1.8199 0.4097 1.0611
H 1.9594 -0.8205 -0.1787
H -2.2636 -0.0574 -1.3299
H -2.2935 1.2358 -0.1467
H -1.0422 2.1151 -2.3285

15
O=CCC(=O)C(=O)CO conformer 3, 9.6 kJ/mol
O -0.1070 -0.3814 2.4586
C 0.6773 0.5145 2.2711
C 1.2847 0.8103 0.9202
C 0.6696 -0.0797 -0.1251
O 1.2430 -1.0259 -0.6160
C -0.7788 0.2465 -0.5163
O -1.2986 1.2392 -0.0641
C -1.4682 -0.7281 -1.4463
O -0.7256 -0.9258 -2.6298
H 1.0056 1.1671 3.0953
H 1.1091 1.8617 0.6882
H 2.3590 0.6309 0.9643
H -1.6345 -1.6636 -0.9025
H -2.4297 -0.3047 -1.7211
H 0.0941 -1.3610 -2.3764